Conformers of CC(=O)C/C=C\[C@H](Br)C=O (computed, isolated molecules, atoms numbered as in the SMILES, hydrogens last, from a machine-learned potential, ±0.4 kJ/mol)

| conformer | shape | ΔE (kJ/mol) |
| --- | --- | --- |
| 1 | C1-C2-C4-C5 -81°; C2-C4-C5-C6 -80°; C5-C6-C7-Br8 -97°; C6-C7-C9-O10 0° | 0.0 |
| 2 | C1-C2-C4-C5 -80°; C2-C4-C5-C6 -78°; C5-C6-C7-Br8 -102°; C6-C7-C9-O10 -2° | 0.1 |
| 3 | C1-C2-C4-C5 -78°; C2-C4-C5-C6 -73°; C5-C6-C7-Br8 -119°; C6-C7-C9-O10 -1° | 0.6 |
| 4 | C1-C2-C4-C5 -86°; C2-C4-C5-C6 119°; C5-C6-C7-Br8 -98°; C6-C7-C9-O10 -2° | 3.6 |
| 5 | C1-C2-C4-C5 161°; C2-C4-C5-C6 -107°; C5-C6-C7-Br8 -166°; C6-C7-C9-O10 -106° | 3.8 |